## Computed reaction enthalpies from bond strengths (gas phase, 298.15 K, bond dissociation enthalpies in kcal/mol, machine-learned potential, ±0.5 kcal/mol)

NC1CCCC(Cl)O1 + Cl -> NCl + ClC1CCCCO1: ΔH 35.8 kcal/mol
  broken: N-C in NC1CCCC(Cl)O1 91.9, Cl-H in Cl 103.0
  formed: N-Cl in NCl 61.3, C-H in ClC1CCCCO1 97.8

NC1CCCC(O)O1 + BrBr -> NBr + OC1CCCC(Br)O1: ΔH 13.9 kcal/mol
  broken: N-C in NC1CCCC(O)O1 90.6, Br-Br in BrBr 46.0
  formed: N-Br in NBr 52.1, C-Br in OC1CCCC(Br)O1 70.6